Vibrations (calculated, gas phase, harmonic)

**C=C/C=C/C=C/C=C/CC#N, C10H11N**

Frequencies (harmonic, cm-1): 47, 49, 74, 110, 119, 192, 196, 215, 285, 290, 331, 355, 386, 433, 522, 562, 655, 682, 772, 859, 882, 899, 921, 945, 961, 963, 979, 1016, 1039, 1039, 1153, 1169, 1194, 1231, 1239, 1280, 1315, 1322, 1327, 1337, 1346, 1377, 1458, 1473, 1619, 1667, 1673, 1702, 2303, 3046, 3080, 3141, 3142, 3145, 3150, 3152, 3156, 3159, 3164, 3247
Zero-point energy: 469.8 kJ/mol
Entropy at 298.15 K (vibrations below 60 cm^-1 counted as 60): 455.7 J/(mol K)
Rotational constants (GHz): 4.161, 0.278, 0.261

**C=C/C=C/C=C/C=C\CC#N, C10H11N**

Frequencies (harmonic, cm-1): 17, 48, 67, 95, 141, 169, 188, 243, 275, 306, 353, 355, 438, 455, 543, 568, 629, 656, 752, 852, 896, 922, 924, 945, 949, 960, 981, 1006, 1012, 1036, 1136, 1162, 1195, 1227, 1250, 1281, 1312, 1316, 1325, 1329, 1343, 1436, 1463, 1473, 1614, 1662, 1670, 1693, 2296, 3058, 3124, 3141, 3143, 3148, 3150, 3155, 3160, 3166, 3186, 3246
Zero-point energy: 470.4 kJ/mol
Entropy at 298.15 K (vibrations below 60 cm^-1 counted as 60): 455.6 J/(mol K)
Rotational constants (GHz): 3.876, 0.278, 0.266